Bond strengths, computed (isolated molecules, 298.15 K, ±0.02 eV):

CC(=O)NC(F)CCO

bond: radicals formed | bond dissociation enthalpy (eV)
C-C: [CH3] (methyl radical) + O=[C]NC(F)CCO | 3.858
C-N: C[C]=O (acetyl radical) + [NH]C(F)CCO | 4.166
C-N: CC([NH])=O + OCC[CH]F | 4.464
C-F: CC(=O)N[CH]CCO + [F] (fluorine atom) | 4.833
C-C: CC(=O)N[CH]F + [CH2]CO | 4.076
C-C: [CH2]C(F)NC(C)=O + [CH2]O | 3.917
C-O: [CH2]CC(F)NC(C)=O + [OH] (hydroxyl radical) | 4.165
C-H: [CH2]C(=O)NC(F)CCO + [H] (hydrogen atom) | 4.274
N-H: CC(=O)[N]C(F)CCO + [H] (hydrogen atom) | 4.844
C-H: CC(=O)N[C](F)CCO + [H] (hydrogen atom) | 4.308
C-H: CC(=O)NC(F)[CH]CO + [H] (hydrogen atom) | 4.434
C-H: CC(=O)NC(F)C[CH]O + [H] (hydrogen atom) | 4.149
O-H: CC(=O)NC(F)CC[O] + [H] (hydrogen atom) | 4.594

CC(=O)NC(F)Cc1ccc(Cl)cc1

C-C: [CH3] (methyl radical) + O=[C]NC(F)Cc1ccc(Cl)cc1 | 3.880
C-N: C[C]=O (acetyl radical) + [NH]C(F)Cc1ccc(Cl)cc1 | 4.205
C-N: CC([NH])=O + F[CH]Cc1ccc(Cl)cc1 | 4.430
C-F: CC(=O)N[CH]Cc1ccc(Cl)cc1 + [F] (fluorine atom) | 4.856
C-C: CC(=O)N[CH]F + [CH2]c1ccc(Cl)cc1 | 3.476
C-C: [CH2]C(F)NC(C)=O + Clc1cc[c]cc1 | 4.592
C-Cl: CC(=O)NC(F)Cc1cc[c]cc1 + [Cl] (chlorine atom) | 4.205
C-H: [CH2]C(=O)NC(F)Cc1ccc(Cl)cc1 + [H] (hydrogen atom) | 4.270
N-H: CC(=O)[N]C(F)Cc1ccc(Cl)cc1 + [H] (hydrogen atom) | 4.787
C-H: CC(=O)N[C](F)Cc1ccc(Cl)cc1 + [H] (hydrogen atom) | 4.277
C-H: CC(=O)NC(F)[CH]c1ccc(Cl)cc1 + [H] (hydrogen atom) | 3.974
C-H: CC(=O)NC(F)Cc1[c]cc(Cl)cc1 + [H] (hydrogen atom) | 4.929
C-H: CC(=O)NC(F)Cc1c[c]c(Cl)cc1 + [H] (hydrogen atom) | 4.966

CC(=O)NCC(C)F

C-C: [CH3] (methyl radical) + CC(F)CN[C]=O | 3.855
C-N: C[C]=O (acetyl radical) + CC(F)C[NH] | 4.219
C-N: CC([NH])=O + [CH2]C(C)F | 4.242
C-C: [CH2]NC(C)=O + C[CH]F | 3.728
C-C: CC(=O)NC[CH]F + [CH3] (methyl radical) | 4.081
C-F: C[CH]CNC(C)=O + [F] (fluorine atom) | 5.045
C-H: [CH2]C(=O)NCC(C)F + [H] (hydrogen atom) | 4.270
N-H: CC(=O)[N]CC(C)F + [H] (hydrogen atom) | 4.726
C-H: CC(=O)N[CH]C(C)F + [H] (hydrogen atom) | 4.075
C-H: C[C](F)CNC(C)=O + [H] (hydrogen atom) | 4.296
C-H: [CH2]C(F)CNC(C)=O + [H] (hydrogen atom) | 4.473

CC(C)(C)CC(F)c1ccc(N)cc1

C-C: [CH3] (methyl radical) + C[C](C)CC(F)c1ccc(N)cc1 | 3.695
C-C: C[C](C)C (tert-butyl radical) + [CH2]C(F)c1ccc(N)cc1 | 3.769
C-C: [CH2]C(C)(C)C + Nc1ccc([CH]F)cc1 | 3.405
C-F: CC(C)(C)C[CH]c1ccc(N)cc1 + [F] (fluorine atom) | 4.371
C-C: CC(C)(C)C[CH]F + Nc1cc[c]cc1 | 4.476
C-N: CC(C)(C)CC(F)c1cc[c]cc1 + [NH2] (amino radical) | 4.523
C-H: [CH2]C(C)(C)CC(F)c1ccc(N)cc1 + [H] (hydrogen atom) | 4.415
C-H: CC(C)(C)[CH]C(F)c1ccc(N)cc1 + [H] (hydrogen atom) | 4.309
C-H: CC(C)(C)C[C](F)c1ccc(N)cc1 + [H] (hydrogen atom) | 3.683
C-H: CC(C)(C)CC(F)c1[c]cc(N)cc1 + [H] (hydrogen atom) | 4.882
C-H: CC(C)(C)CC(F)c1c[c]c(N)cc1 + [H] (hydrogen atom) | 4.913
N-H: CC(C)(C)CC(F)c1ccc([NH])cc1 + [H] (hydrogen atom) | 3.929

CC(C)C(C)F

C-C: [CH3] (methyl radical) + C[CH]C(C)F | 3.850
C-C: C[CH]C (isopropyl radical) + C[CH]F | 3.874
C-C: CC(C)[CH]F + [CH3] (methyl radical) | 3.990
C-F: C[CH]C(C)C + [F] (fluorine atom) | 5.001
C-H: [CH2]C(C)C(C)F + [H] (hydrogen atom) | 4.419
C-H: C[C](C)C(C)F + [H] (hydrogen atom) | 4.235
C-H: C[C](F)C(C)C + [H] (hydrogen atom) | 4.267
C-H: [CH2]C(F)C(C)C + [H] (hydrogen atom) | 4.463

CC(C)C(F)CCN

C-C: [CH3] (methyl radical) + C[CH]C(F)CCN | 3.836
C-C: C[CH]C (isopropyl radical) + NCC[CH]F | 3.889
C-F: CC(C)[CH]CCN + [F] (fluorine atom) | 5.008
C-C: CC(C)[CH]F + [CH2]CN | 3.971
C-C: [CH2]C(F)C(C)C + [CH2]N | 3.609
C-N: [CH2]CC(F)C(C)C + [NH2] (amino radical) | 3.722
C-H: [CH2]C(C)C(F)CCN + [H] (hydrogen atom) | 4.404
C-H: C[C](C)C(F)CCN + [H] (hydrogen atom) | 4.221
C-H: CC(C)[C](F)CCN + [H] (hydrogen atom) | 4.276
C-H: CC(C)C(F)[CH]CN + [H] (hydrogen atom) | 4.347
C-H: CC(C)C(F)C[CH]N + [H] (hydrogen atom) | 3.996
N-H: CC(C)C(F)CC[NH] + [H] (hydrogen atom) | 4.299